Proton affinities (calculated, isolated molecules, 298.15 K, from a machine-learned potential, ±2 kJ/mol)

C=CCCC(=S)c1ccc(Cl)cc1:

ion formed: atom; proton affinity (kJ/mol)
C=CCCC(=[SH+])c1ccc(Cl)cc1: S; 884.4

O=C(NC(O)S)c1ccccc1:

OC(S)NC(=[OH+])c1ccccc1: O; 883.9

CSCOc1cccc(S)c1:

C[SH+]COc1cccc(S)c1: S; 838.1
CSC[OH+]c1cccc(S)c1: O; 804.0
CSCOc1cccc([SH2+])c1: S; 803.1

O=C(OCCO)C(O)c1ccccc1:

OCCOC(=[OH+])C(O)c1ccccc1: O; 863.8
O=C(OCCO)C([OH2+])c1ccccc1: O; 828.8
O=C([OH+]CCO)C(O)c1ccccc1: O; 795.5

CS(=O)CN=C=S:

CS(=[OH+])CN=C=S: O; 863.2

Nc1ccc(-c2cccc(CCl)c2)cc1:

[NH3+]c1ccc(-c2cccc(CCl)c2)cc1: N; 883.1

C#CC1C(=O)NC1[N+](=O)[O-]:

C#CC1C(=[OH+])NC1[N+](=O)[O-]: O; 792.8